Calculated deprotonation enthalpies (gas phase, 298.15 K, ±2 kJ/mol)

**OC1CC(C(F)(F)F)C1**

| ion formed | atom | deprotonation enthalpy (kJ/mol) |
| --- | --- | --- |
| [O-]C1CC(C(F)(F)F)C1 | O | 1520 |

**OC1CC2NCC2O1**

| ion formed | atom | deprotonation enthalpy (kJ/mol) |
| --- | --- | --- |
| [O-]C1CC2NCC2O1 | O | 1505 |